Calculated positions (Å), displacements from the relaxed shape (Å), forces (eV/Å, ±0.009) and work on the way back, half of force times distance (eV), a distorted molecule. Atoms in the order of the SMILES, hydrogens last

## C=C[C@H](c1ccccc1)c1ccc(F)cc1

atom x y z dx dy dz Fx Fy Fz work
C1 -0.485 -2.591 1.410 0.000 0.000 0.000 0.001 -0.019 -0.001 0.000
C2 0.612 -1.962 0.992 0.000 0.000 0.000 0.019 0.010 -0.012 0.000
C3 0.736 -0.482 0.719 0.000 0.000 0.000 0.001 -0.013 0.020 0.000
C4 -0.530 0.282 1.052 0.000 0.000 0.000 0.018 0.025 0.047 0.000
C5 -1.547 0.461 0.117 0.000 0.000 0.000 -0.020 -0.008 -0.039 0.000
C6 -2.717 1.130 0.462 0.000 0.000 0.000 -0.020 0.022 0.015 0.000
C7 -2.884 1.632 1.748 0.000 0.000 0.000 0.035 -0.027 -0.047 0.000
C8 -1.873 1.460 2.687 0.000 0.000 0.000 0.005 -0.002 0.010 0.000
C9 -0.707 0.788 2.339 0.000 0.000 0.000 0.002 0.001 -0.026 0.000
C10 1.217 -0.209 -0.693 0.000 0.000 0.000 0.005 0.002 -0.056 0.000
C11 1.920 0.966 -0.962 0.000 0.000 0.000 -0.053 -0.091 0.008 0.000
C12 2.343 1.276 -2.247 0.000 0.000 0.000 0.181 0.159 -0.467 0.000
C13 2.050 0.389 -3.268 0.000 0.000 0.000 0.771 0.540 -2.364 0.000
F14 2.499 0.707 -4.639 0.041 0.029 -0.124 -1.075 -0.759 3.278 0.236
C15 1.357 -0.784 -3.046 0.000 0.000 0.000 0.139 0.065 -0.474 0.000
C16 0.943 -1.078 -1.748 0.000 0.000 0.000 0.022 0.074 0.062 0.000
H17 -1.411 -2.063 1.587 0.000 0.000 0.000 -0.008 0.006 0.003 0.000
H18 -0.473 -3.657 1.588 0.000 0.000 0.000 0.001 0.006 -0.001 0.000
H19 1.520 -2.531 0.824 0.000 0.000 0.000 -0.007 -0.004 0.001 0.000
H20 1.517 -0.107 1.390 0.000 0.000 0.000 -0.004 -0.001 -0.006 0.000
H21 -1.421 0.085 -0.890 0.000 0.000 0.000 -0.008 0.004 0.007 0.000
H22 -3.495 1.265 -0.277 0.000 0.000 0.000 0.014 -0.008 0.011 0.000
H23 -3.789 2.158 2.013 0.000 0.000 0.000 -0.025 0.011 0.007 0.000
H24 -1.990 1.852 3.688 0.000 0.000 0.000 0.002 -0.005 0.001 0.000
H25 0.077 0.652 3.074 0.000 0.000 0.000 0.000 -0.001 0.005 0.000
H26 2.134 1.652 -0.153 0.000 0.000 0.000 0.014 0.020 -0.011 0.000
H27 2.890 2.182 -2.464 0.000 0.000 0.000 -0.014 -0.017 0.025 0.000
H28 1.150 -1.451 -3.870 0.000 0.000 0.000 -0.004 0.002 0.027 0.000
H29 0.400 -1.994 -1.559 0.000 0.000 0.000 0.008 0.005 -0.025 0.000

Sum of the work: 0.236 eV. Energy above the relaxed shape: 0.270 eV